**Computed enthalpies of isomers (isolated molecules, 298.15 K)**

**C14H19N3O4S (±4 kJ/mol)**

isomer: relative enthalpy (kJ/mol)
- CC(=O)[C@@]1(O/C=N/O)C[C@H](NC(=O)[C@H]2C[C@H](C#N)CCS2)C1: 53
- O=C(COc1nnon1)O[C@H]1C[C@H]2CCC[C@@H]3SCCC[C@@]213: 148
- CS(=O)(=O)[C@]12CC[C@H]1CCC[C@@H](C(=O)Nc1ccnnc1)O2: 11
- CC(=O)c1cc2c(c(S(C)(=O)=O)c1)N[C@H](N)CC[C@@H]2/C=N/O: 0

**C13H15ClO (±3 kJ/mol)**

- COc1ccc(/C=C(\CCl)C2CC2)cc1: 189
- O=C1[C@H](Cc2ccccc2)CC[C@H]1CCl: 0
- C=C[C@H](CCl)O/C=C\Cc1ccccc1: 171
- O=CC[C@H](Cc1ccc(Cl)cc1)C1CC1: 121

**C9H8N4O2 (±1 kJ/mol)**

- C#C/C(=N/OC(C)C)c1noc(C#N)n1: 12
- C#C/C(=N\OC(C)C)c1noc(C#N)n1: 0

**C12H16F3N3O4 (±1.3 kJ/mol)**

- N[C@H](NC(=O)[C@H]1CCCCCO1)c1cc(OC(F)(F)F)on1: 7
- N[C@H](NC(=O)[C@@H]1CCCCCO1)c1cc(OC(F)(F)F)on1: 0

**C4H6FNS (±0.7 kJ/mol)**

- FC/N=C/C=C/S: 1
- FC/N=C\C=C\S: 22
- FC/N=C/C=C\S: 0
- FC/N=C\C=C/S: 25

**C11H16N5OP (±3 kJ/mol)**

- CC(=O)N1CN[C@H](C#Cn2ncnc2P(C)C)C1: 0
- C#Cc1cc(/C(=N\OP(C)C)N(C)C)nnc1N: 148

**C12H20Br2NO2P (±1.2 kJ/mol)**

- CP(C)[C@H]1CN[C@H]2[C@@H]([C@@H]1Br)[C@H](Br)CC[C@H]2C(=O)O: 38
- CP(C)[C@H]1CN[C@H]2[C@H]([C@H]1Br)[C@@H](Br)CC[C@@H]2C(=O)O: 0
- CP(C)[C@H]1CN[C@H]2[C@H]([C@@H]1Br)[C@H](Br)CC[C@@H]2C(=O)O: 6
- CP(C)[C@H]1CN[C@@H]2[C@H]([C@@H]1Br)[C@H](Br)CC[C@@H]2C(=O)O: 40

**C18H25NO2S (±1.3 kJ/mol)**

- CC[C@]1(SC)CNC[C@@H]1C(=O)O[C@@H]1CCCc2ccccc21: 0
- CC[C@]1(SC)CNC[C@H]1C(=O)O[C@@H]1CCCc2ccccc21: 7
- CC[C@]1(SC)CNC[C@@H]1C(=O)O[C@H]1CCCc2ccccc21: 4
- CC[C@]1(SC)CNC[C@H]1C(=O)O[C@H]1CCCc2ccccc21: 3